## Electron affinities of radicals (computed, gas phase, 298.15 K, from a machine-learned potential, ±2 kJ/mol)

radical,anion,electron affinity (kJ/mol)
CN(C)c1nc([NH])cc([N+](=O)[O-])n1,CN(C)c1nc([NH-])cc([N+](=O)[O-])n1,308
C=Cc1cccc2c(C[N]c3ncon3)cccc12,C=Cc1cccc2c(C[N-]c3ncon3)cccc12,244
FC(F)C1CC[N]CC1,FC(F)C1CC[N-]CC1,105
O=C([CH]c1c(C(=O)O)ccc2nc(O)ncc12)c1ccccc1,O=C([CH-]c1c(C(=O)O)ccc2nc(O)ncc12)c1ccccc1,325
[O]C(=O)c1ccc2nc(O)ncc2c1CC(=O)c1ccccc1,O=C(Cc1c(C(=O)[O-])ccc2nc(O)ncc12)c1ccccc1,414
[O]c1ncc2c(CC(=O)c3ccccc3)c(C(=O)O)ccc2n1,O=C(Cc1c(C(=O)O)ccc2nc([O-])ncc12)c1ccccc1,358
[O]CCC(O)CCc1ccccc1,[O-]CCC(O)CCc1ccccc1,268
[O]C(CCO)CCc1ccccc1,[O-]C(CCO)CCc1ccccc1,272
O=C[C]1CCC(C(F)(F)F)C(Br)C1,O=C[C-]1CCC(C(F)(F)F)C(Br)C1,216
CC(C[O])CO,CC(C[O-])CO,249
[C]#CC1CCC(Br)C(C)C1,[C-]#CC1CCC(Br)C(C)C1,306
O=C1[CH]CC1C1CO1,O=C1[CH-]CC1C1CO1,197
O=C1CC[C]1C1CO1,O=C1CC[C-]1C1CO1,198